**Heats of reaction, computed (gas phase, 298.15 K, machine-learned potential, ±2 kJ/mol)**

{"reaction": "CC(=O)NC(C)(O)C#N + methane (C) → ethane (CC) + CC(=O)NC(O)C#N", "type": "exchange of groups with methane", "heat_of_reaction_kj_per_mol": 35.1, "gibbs_energy_of_reaction_kj_per_mol": 30.1}
{"reaction": "CC(=O)NC(C)(O)C#N + water (O) → CC(=O)NC(C)(O)C(N)=O", "type": "addition of water to the C≡N bond", "heat_of_reaction_kj_per_mol": -111.2, "gibbs_energy_of_reaction_kj_per_mol": -60.8}
{"reaction": "CC(=O)NC(C)(O)C#N + chlorine (ClCl) → CC(=O)NC(O)(C#N)CCl + hydrogen chloride (Cl)", "type": "chlorination of a saturated carbon", "heat_of_reaction_kj_per_mol": -108.3, "gibbs_energy_of_reaction_kj_per_mol": -104.8}
{"reaction": "CC(=O)NC(C)(O)C#N → C=C(C#N)NC(C)=O + water (O)", "type": "loss of water", "heat_of_reaction_kj_per_mol": 56.0, "gibbs_energy_of_reaction_kj_per_mol": 7.4}
{"reaction": "CC(=O)NC(C)(O)C#N + water (O) → acetic acid (CC(=O)O) + CC(N)(O)C#N", "type": "hydrolysis of the C(=O)-N bond", "heat_of_reaction_kj_per_mol": 15.8, "gibbs_energy_of_reaction_kj_per_mol": 9.6}
{"reaction": "CC(=O)NC(C)(O)C#N + chlorine (ClCl) → CC(O)(C#N)NC(=O)CCl + hydrogen chloride (Cl)", "type": "chlorination of a saturated carbon", "heat_of_reaction_kj_per_mol": -109.0, "gibbs_energy_of_reaction_kj_per_mol": -103.6}
{"reaction": "CC(C)C(C)(O)C#N + chlorine (ClCl) → CC(CCl)C(C)(O)C#N + hydrogen chloride (Cl)", "type": "chlorination of a saturated carbon", "heat_of_reaction_kj_per_mol": -116.4, "gibbs_energy_of_reaction_kj_per_mol": -112.5}
{"reaction": "CC(C)C(C)(O)C#N + methane (C) → ethane (CC) + CC(C)C(O)C#N", "type": "exchange of groups with methane", "heat_of_reaction_kj_per_mol": 26.9, "gibbs_energy_of_reaction_kj_per_mol": 21.5}
{"reaction": "CC(C)C(C)(O)C#N + methane (C) → ethane (CC) + CCC(C)(O)C#N", "type": "exchange of groups with methane", "heat_of_reaction_kj_per_mol": 15.8, "gibbs_energy_of_reaction_kj_per_mol": 10.8}
{"reaction": "CC(C)C(C)(O)C#N + chlorine (ClCl) → CC(C)C(O)(C#N)CCl + hydrogen chloride (Cl)", "type": "chlorination of a saturated carbon", "heat_of_reaction_kj_per_mol": -114.0, "gibbs_energy_of_reaction_kj_per_mol": -110.9}
{"reaction": "CC(C)C(C)(O)C#N → C=C(C#N)C(C)C + water (O)", "type": "loss of water", "heat_of_reaction_kj_per_mol": 38.2, "gibbs_energy_of_reaction_kj_per_mol": -10.3}
{"reaction": "CC(C)C(C)(O)C#N + water (O) → CC(C)C(C)(O)C(N)=O", "type": "addition of water to the C≡N bond", "heat_of_reaction_kj_per_mol": -89.2, "gibbs_energy_of_reaction_kj_per_mol": -41.4}
{"reaction": "CC(C)C(C)(O)C#N → CC(C)=C(C)C#N + water (O)", "type": "loss of water", "heat_of_reaction_kj_per_mol": 20.3, "gibbs_energy_of_reaction_kj_per_mol": -32.9}
{"reaction": "CC(O)(Br)C#N + ammonia (N) → CC(N)(O)C#N + hydrogen bromide (Br)", "type": "exchange of bromine for amino", "heat_of_reaction_kj_per_mol": -10.6, "gibbs_energy_of_reaction_kj_per_mol": -8.1}
{"reaction": "CC(O)(Br)C#N → C=C(Br)C#N + water (O)", "type": "loss of water", "heat_of_reaction_kj_per_mol": 55.2, "gibbs_energy_of_reaction_kj_per_mol": 8.0}
{"reaction": "CC(O)(Br)C#N + methane (C) → hydrogen cyanide (C#N) + CC(C)(O)Br", "type": "exchange of groups with methane", "heat_of_reaction_kj_per_mol": -4.4, "gibbs_energy_of_reaction_kj_per_mol": -5.0}
{"reaction": "CC(O)(Br)C#N + hydrogen chloride (Cl) → CC(O)(Cl)C#N + hydrogen bromide (Br)", "type": "exchange of bromine for chlorine", "heat_of_reaction_kj_per_mol": 5.8, "gibbs_energy_of_reaction_kj_per_mol": 5.7}
{"reaction": "CC(O)(Br)C#N → C=C(O)C#N + hydrogen bromide (Br)", "type": "loss of hydrogen bromide", "heat_of_reaction_kj_per_mol": 57.2, "gibbs_energy_of_reaction_kj_per_mol": 11.6}
{"reaction": "CC(O)(Br)C#N + water (O) → CC(O)(Br)C(N)=O", "type": "addition of water to the C≡N bond", "heat_of_reaction_kj_per_mol": -111.5, "gibbs_energy_of_reaction_kj_per_mol": -62.4}
{"reaction": "CC(O)(Br)C#N + chlorine (ClCl) → N#CC(O)(Br)CCl + hydrogen chloride (Cl)", "type": "chlorination of a saturated carbon", "heat_of_reaction_kj_per_mol": -101.1, "gibbs_energy_of_reaction_kj_per_mol": -98.3}
{"reaction": "CC(O)(Br)C#N + methane (C) → ethane (CC) + N#CC(O)Br", "type": "exchange of groups with methane", "heat_of_reaction_kj_per_mol": 36.5, "gibbs_energy_of_reaction_kj_per_mol": 31.6}
{"reaction": "CC(O)(C#N)B(O)O + methane (C) → hydrogen cyanide (C#N) + CC(C)(O)B(O)O", "type": "exchange of groups with methane", "heat_of_reaction_kj_per_mol": 23.6, "gibbs_energy_of_reaction_kj_per_mol": 22.4}
{"reaction": "CC(O)(C#N)B(O)O + water (O) → CC(O)(B(O)O)C(N)=O", "type": "addition of water to the C≡N bond", "heat_of_reaction_kj_per_mol": -110.3, "gibbs_energy_of_reaction_kj_per_mol": -59.4}
{"reaction": "CC(O)(C#N)B(O)O + chlorine (ClCl) → N#CC(O)(CCl)B(O)O + hydrogen chloride (Cl)", "type": "chlorination of a saturated carbon", "heat_of_reaction_kj_per_mol": -116.0, "gibbs_energy_of_reaction_kj_per_mol": -113.0}
{"reaction": "CC(O)(C#N)B(O)O → C=C(C#N)B(O)O + water (O)", "type": "loss of water", "heat_of_reaction_kj_per_mol": 20.8, "gibbs_energy_of_reaction_kj_per_mol": -25.9}
{"reaction": "CC(O)(C#N)B(O)O + methane (C) → ethane (CC) + N#CC(O)B(O)O", "type": "exchange of groups with methane", "heat_of_reaction_kj_per_mol": 26.0, "gibbs_energy_of_reaction_kj_per_mol": 21.4}
{"reaction": "CC(O)(C#N)C#N + water (O) → CC(O)(C#N)C(N)=O", "type": "addition of water to the C≡N bond", "heat_of_reaction_kj_per_mol": -115.3, "gibbs_energy_of_reaction_kj_per_mol": -66.4}
{"reaction": "CC(O)(C#N)C#N + methane (C) → hydrogen cyanide (C#N) + CC(C)(O)C#N", "type": "exchange of groups with methane", "heat_of_reaction_kj_per_mol": -10.8, "gibbs_energy_of_reaction_kj_per_mol": -11.6}
{"reaction": "CC(O)(C#N)C#N → C=C(C#N)C#N + water (O)", "type": "loss of water", "heat_of_reaction_kj_per_mol": 26.9, "gibbs_energy_of_reaction_kj_per_mol": -17.9}
{"reaction": "CC(O)(C#N)C#N + chlorine (ClCl) → N#CC(O)(C#N)CCl + hydrogen chloride (Cl)", "type": "chlorination of a saturated carbon", "heat_of_reaction_kj_per_mol": -99.4, "gibbs_energy_of_reaction_kj_per_mol": -96.9}
{"reaction": "CC(O)(C#N)C(N)=O + methane (C) → ethane (CC) + N#CC(O)C(N)=O", "type": "exchange of groups with methane", "heat_of_reaction_kj_per_mol": 31.3, "gibbs_energy_of_reaction_kj_per_mol": 26.5}
{"reaction": "CC(O)(C#N)C(N)=O + water (O) → CC(O)(C#N)C(=O)O + ammonia (N)", "type": "hydrolysis of the C(=O)-N bond", "heat_of_reaction_kj_per_mol": 19.9, "gibbs_energy_of_reaction_kj_per_mol": 19.5}
{"reaction": "CC(O)(C#N)C(N)=O + water (O) → CC(O)(C(N)=O)C(N)=O", "type": "addition of water to the C≡N bond", "heat_of_reaction_kj_per_mol": -119.9, "gibbs_energy_of_reaction_kj_per_mol": -68.8}
{"reaction": "CC(O)(C#N)C(N)=O → C=C(C#N)C(N)=O + water (O)", "type": "loss of water", "heat_of_reaction_kj_per_mol": 38.3, "gibbs_energy_of_reaction_kj_per_mol": -9.8}
{"reaction": "CC(O)(C#N)C(N)=O + chlorine (ClCl) → N#CC(O)(CCl)C(N)=O + hydrogen chloride (Cl)", "type": "chlorination of a saturated carbon", "heat_of_reaction_kj_per_mol": -107.4, "gibbs_energy_of_reaction_kj_per_mol": -104.7}
{"reaction": "CC(O)(C#N)C1CC1 → CC(C#N)=C1CC1 + water (O)", "type": "loss of water", "heat_of_reaction_kj_per_mol": 73.0, "gibbs_energy_of_reaction_kj_per_mol": 22.4}
{"reaction": "CC(O)(C#N)C1CC1 + methane (C) → acetonitrile (CC#N) + CC(O)C1CC1", "type": "exchange of groups with methane", "heat_of_reaction_kj_per_mol": 7.1, "gibbs_energy_of_reaction_kj_per_mol": 0.6}
{"reaction": "CC(O)(C#N)C1CC1 → C=C(C#N)C1CC1 + water (O)", "type": "loss of water", "heat_of_reaction_kj_per_mol": 45.9, "gibbs_energy_of_reaction_kj_per_mol": -2.5}
{"reaction": "CC(O)(C#N)C1CC1 + chlorine (ClCl) → CC(O)(C#N)C1CC1Cl + hydrogen chloride (Cl)", "type": "chlorination of a saturated carbon", "heat_of_reaction_kj_per_mol": -112.8, "gibbs_energy_of_reaction_kj_per_mol": -111.6}
{"reaction": "CC(O)(C#N)C1CC1 + water (O) → CC(O)(C(N)=O)C1CC1", "type": "addition of water to the C≡N bond", "heat_of_reaction_kj_per_mol": -88.8, "gibbs_energy_of_reaction_kj_per_mol": -42.3}
{"reaction": "CC(O)(C#N)C1CC1 + hydrogen ([H][H]) → CCCC(C)(O)C#N", "type": "opening of the three-membered ring with hydrogen", "heat_of_reaction_kj_per_mol": -148.9, "gibbs_energy_of_reaction_kj_per_mol": -117.6}
{"reaction": "CC(O)(C#N)C1CC1 + methane (C) → CC(O)C#N + methylcyclopropane (CC1CC1)", "type": "exchange of groups with methane", "heat_of_reaction_kj_per_mol": 34.6, "gibbs_energy_of_reaction_kj_per_mol": 24.2}
{"reaction": "CC(O)(C#N)C1CC1 + chlorine (ClCl) → CC(O)(C#N)C1(Cl)CC1 + hydrogen chloride (Cl)", "type": "chlorination of a saturated carbon", "heat_of_reaction_kj_per_mol": -112.4, "gibbs_energy_of_reaction_kj_per_mol": -109.0}
{"reaction": "CC(O)(C#N)C1CCC1 + chlorine (ClCl) → CC(O)(C#N)C1CC(Cl)C1 + hydrogen chloride (Cl)", "type": "chlorination of a saturated carbon", "heat_of_reaction_kj_per_mol": -129.2, "gibbs_energy_of_reaction_kj_per_mol": -127.2}
{"reaction": "CC(O)(C#N)C1CCC1 + water (O) → CC(O)(C(N)=O)C1CCC1", "type": "addition of water to the C≡N bond", "heat_of_reaction_kj_per_mol": -88.8, "gibbs_energy_of_reaction_kj_per_mol": -41.8}
{"reaction": "CC(O)(C#N)C1CCC1 → C=C(C#N)C1CCC1 + water (O)", "type": "loss of water", "heat_of_reaction_kj_per_mol": 41.9, "gibbs_energy_of_reaction_kj_per_mol": -5.9}
{"reaction": "CC(O)(C#N)C1CCC1 + hydrogen ([H][H]) → CCCCC(C)(O)C#N", "type": "opening of the four-membered ring with hydrogen", "heat_of_reaction_kj_per_mol": -138.2, "gibbs_energy_of_reaction_kj_per_mol": -109.7}
{"reaction": "CC(O)(C#N)C1CCC1 + hydrogen ([H][H]) → CCC(C)C(C)(O)C#N", "type": "opening of the four-membered ring with hydrogen", "heat_of_reaction_kj_per_mol": -139.2, "gibbs_energy_of_reaction_kj_per_mol": -108.9}
{"reaction": "CC(O)(C#N)C1CCC1 + chlorine (ClCl) → N#CC(O)(CCl)C1CCC1 + hydrogen chloride (Cl)", "type": "chlorination of a saturated carbon", "heat_of_reaction_kj_per_mol": -111.6, "gibbs_energy_of_reaction_kj_per_mol": -108.9}
{"reaction": "CC(O)(C#N)C1CCC1 → CC(C#N)=C1CCC1 + water (O)", "type": "loss of water", "heat_of_reaction_kj_per_mol": 28.7, "gibbs_energy_of_reaction_kj_per_mol": -22.0}
{"reaction": "CC(O)(C#N)C1CCC1 + methane (C) → acetonitrile (CC#N) + CC(O)C1CCC1", "type": "exchange of groups with methane", "heat_of_reaction_kj_per_mol": 10.4, "gibbs_energy_of_reaction_kj_per_mol": 4.0}
{"reaction": "CC(O)(C#N)C1CO1 → C=C(C#N)C1CO1 + water (O)", "type": "loss of water", "heat_of_reaction_kj_per_mol": 45.8, "gibbs_energy_of_reaction_kj_per_mol": -3.0}
{"reaction": "CC(O)(C#N)C1CO1 + methane (C) → hydrogen cyanide (C#N) + CC(C)(O)C1CO1", "type": "exchange of groups with methane", "heat_of_reaction_kj_per_mol": 14.0, "gibbs_energy_of_reaction_kj_per_mol": 13.1}
{"reaction": "CC(O)(C#N)C1CO1 → CC(C#N)=C1CO1 + water (O)", "type": "loss of water", "heat_of_reaction_kj_per_mol": 60.7, "gibbs_energy_of_reaction_kj_per_mol": 9.9}
{"reaction": "CC(O)(C#N)C1CO1 + water (O) → CC(O)(C(N)=O)C1CO1", "type": "addition of water to the C≡N bond", "heat_of_reaction_kj_per_mol": -98.5, "gibbs_energy_of_reaction_kj_per_mol": -48.5}
{"reaction": "CC(O)(C#N)C1CO1 + chlorine (ClCl) → CC(O)(C#N)C1OC1Cl + hydrogen chloride (Cl)", "type": "chlorination of a saturated carbon", "heat_of_reaction_kj_per_mol": -121.9, "gibbs_energy_of_reaction_kj_per_mol": -120.6}
{"reaction": "CC(O)(C#N)C1CO1 + chlorine (ClCl) → N#CC(O)(CCl)C1CO1 + hydrogen chloride (Cl)", "type": "chlorination of a saturated carbon", "heat_of_reaction_kj_per_mol": -104.2, "gibbs_energy_of_reaction_kj_per_mol": -102.1}
{"reaction": "CC(O)(C#N)C1CO1 + water (O) → CC(O)(C#N)C(O)CO", "type": "opening of the epoxide with water", "heat_of_reaction_kj_per_mol": -95.7, "gibbs_energy_of_reaction_kj_per_mol": -51.8}
{"reaction": "CC(O)(C#N)C=O + hydrogen cyanide (C#N) → CC(O)(C#N)C(O)C#N", "type": "addition of hydrogen cyanide to the carbonyl group", "heat_of_reaction_kj_per_mol": -55.2, "gibbs_energy_of_reaction_kj_per_mol": -9.2}
{"reaction": "CC(O)(C#N)C=O + hydroxylamine (NO) → CC(O)(C#N)C=NO + water (O)", "type": "oxime formation", "heat_of_reaction_kj_per_mol": -52.2, "gibbs_energy_of_reaction_kj_per_mol": -46.4}
{"reaction": "CC(O)(C#N)C=O + methanol (CO) → COC(O)C(C)(O)C#N", "type": "addition of methanol to the carbonyl group", "heat_of_reaction_kj_per_mol": -67.2, "gibbs_energy_of_reaction_kj_per_mol": -13.1}
{"reaction": "CC(O)(C#N)C=O + methane (C) → acetonitrile (CC#N) + CC(O)C=O", "type": "exchange of groups with methane", "heat_of_reaction_kj_per_mol": -9.3, "gibbs_energy_of_reaction_kj_per_mol": -14.4}
{"reaction": "CC(O)(C#N)C=O + methylamine (CN) → CN=CC(C)(O)C#N + water (O)", "type": "imine formation with methylamine", "heat_of_reaction_kj_per_mol": -33.4, "gibbs_energy_of_reaction_kj_per_mol": -27.5}
{"reaction": "CC(O)(C#N)C=O + hydrogen peroxide (OO) → CC(O)(C#N)C(=O)O + water (O)", "type": "oxidation of the C(=O)-H group with hydrogen peroxide", "heat_of_reaction_kj_per_mol": -361.2, "gibbs_energy_of_reaction_kj_per_mol": -355.6}
{"reaction": "CC(O)(C#N)C=O + methane (C) → formaldehyde (C=O) + CC(C)(O)C#N", "type": "exchange of groups with methane", "heat_of_reaction_kj_per_mol": 29.4, "gibbs_energy_of_reaction_kj_per_mol": 24.4}
{"reaction": "CC(O)(C#N)C=O + hydrogen ([H][H]) → CC(O)(C#N)CO", "type": "hydrogenation of the C=O bond", "heat_of_reaction_kj_per_mol": -92.3, "gibbs_energy_of_reaction_kj_per_mol": -54.9}
{"reaction": "CC(O)(C#N)CC#N + methane (C) → CC(O)C#N + CCC#N", "type": "exchange of groups with methane", "heat_of_reaction_kj_per_mol": 16.6, "gibbs_energy_of_reaction_kj_per_mol": 6.4}
{"reaction": "CC(O)(C#N)CC#N → CC(C#N)=CC#N + water (O)", "type": "loss of water", "heat_of_reaction_kj_per_mol": 29.5, "gibbs_energy_of_reaction_kj_per_mol": -19.0}
{"reaction": "CC(O)(C#N)CC#N + chlorine (ClCl) → CC(O)(C#N)C(Cl)C#N + hydrogen chloride (Cl)", "type": "chlorination of a saturated carbon", "heat_of_reaction_kj_per_mol": -93.3, "gibbs_energy_of_reaction_kj_per_mol": -90.4}
{"reaction": "CC(O)(C#N)CC#N + water (O) → CC(O)(C#N)CC(N)=O", "type": "addition of water to the C≡N bond", "heat_of_reaction_kj_per_mol": -94.3, "gibbs_energy_of_reaction_kj_per_mol": -45.1}
{"reaction": "CC(O)(C#N)CC#N + methane (C) → acetonitrile (CC#N) + CC(C)(O)C#N", "type": "exchange of groups with methane", "heat_of_reaction_kj_per_mol": -5.3, "gibbs_energy_of_reaction_kj_per_mol": -10.5}
{"reaction": "CC(O)(C#N)CC#N → C=C(C#N)CC#N + water (O)", "type": "loss of water", "heat_of_reaction_kj_per_mol": 42.5, "gibbs_energy_of_reaction_kj_per_mol": -5.2}
{"reaction": "CC(O)(C#N)CC#N + water (O) → CC(O)(CC#N)C(N)=O", "type": "addition of water to the C≡N bond", "heat_of_reaction_kj_per_mol": -106.8, "gibbs_energy_of_reaction_kj_per_mol": -56.7}
{"reaction": "CC(O)(C#N)CC#N + chlorine (ClCl) → N#CCC(O)(C#N)CCl + hydrogen chloride (Cl)", "type": "chlorination of a saturated carbon", "heat_of_reaction_kj_per_mol": -106.9, "gibbs_energy_of_reaction_kj_per_mol": -104.5}
{"reaction": "CC(O)(C#N)CCO + water (O) → CC(O)(CCO)C(N)=O", "type": "addition of water to the C≡N bond", "heat_of_reaction_kj_per_mol": -93.0, "gibbs_energy_of_reaction_kj_per_mol": -44.8}
{"reaction": "CC(O)(C#N)CCO + chlorine (ClCl) → CC(O)(C#N)C(Cl)CO + hydrogen chloride (Cl)", "type": "chlorination of a saturated carbon", "heat_of_reaction_kj_per_mol": -116.1, "gibbs_energy_of_reaction_kj_per_mol": -111.8}
{"reaction": "CC(O)(C#N)CCO → CC(C#N)=CCO + water (O)", "type": "loss of water", "heat_of_reaction_kj_per_mol": 46.0, "gibbs_energy_of_reaction_kj_per_mol": -6.0}
{"reaction": "CC(O)(C#N)CCO + methane (C) → hydrogen cyanide (C#N) + CC(C)(O)CCO", "type": "exchange of groups with methane", "heat_of_reaction_kj_per_mol": 31.2, "gibbs_energy_of_reaction_kj_per_mol": 30.6}
{"reaction": "CC(O)(C#N)CCO → CC(O)(C#N)CC=O + hydrogen ([H][H])", "type": "loss of hydrogen from the alcohol", "heat_of_reaction_kj_per_mol": 81.3, "gibbs_energy_of_reaction_kj_per_mol": 44.8}
{"reaction": "CC(O)(C#N)CCO + methane (C) → CCC(C)(O)C#N + methanol (CO)", "type": "exchange of groups with methane", "heat_of_reaction_kj_per_mol": 34.9, "gibbs_energy_of_reaction_kj_per_mol": 24.1}
{"reaction": "CC(O)(C#N)CCO → C=CC(C)(O)C#N + water (O)", "type": "loss of water", "heat_of_reaction_kj_per_mol": 53.0, "gibbs_energy_of_reaction_kj_per_mol": 4.7}
{"reaction": "CC(O)(C#N)CCO + chlorine (ClCl) → N#CC(O)(CCl)CCO + hydrogen chloride (Cl)", "type": "chlorination of a saturated carbon", "heat_of_reaction_kj_per_mol": -109.5, "gibbs_energy_of_reaction_kj_per_mol": -107.1}